Electron affinities of radicals, computed (gas phase, 298.15 K, from a machine-learned potential, ±0.6 kcal/mol)

radical,anion,electron affinity (kcal/mol)
O=C[CH]CCCBr,O=C[CH-]CCCBr,49.4
[NH]c1ccc(-c2cc(S)no2)cc1,[NH-]c1ccc(-c2cc(S)no2)cc1,54.0
O=C([CH]S)c1cccc([N+](=O)[O-])c1,O=C([CH-]S)c1cccc([N+](=O)[O-])c1,55.4
Nc1ccc(-c2cc([S])no2)cc1,Nc1ccc(-c2cc([S-])no2)cc1,62.6
O=C(C[S])c1cccc([N+](=O)[O-])c1,O=C(C[S-])c1cccc([N+](=O)[O-])c1,68.0
CC(C)C1(S([NH])(=O)=O)C(F)CSC1Cl,CC(C)C1(S([NH-])(=O)=O)C(F)CSC1Cl,85.0